Isomers (calculated, isolated molecules, 298.15 K):

**C15H19NO2S2 (±0.3 kcal/mol)**

isomer: ΔH relative to the lowest isomer listed (kcal/mol)
O=C(O[C@H]1CCCSC1)[C@H]1CC[C@H]2c3sncc3[C@@H]2C1: 16.1
O=C(O[C@H]1CCCSC1)[C@H]1CC[C@@H]2c3sncc3[C@H]2C1: 12.7
O=C(O[C@H]1CCCSC1)[C@@H]1CC[C@H]2c3sncc3[C@H]2C1: 0.8
O=C(O[C@H]1CCCSC1)[C@H]1CC[C@@H]2c3sncc3[C@@H]2C1: 0.0

**C6H11BrOS (±0.19 kcal/mol)**

C[S@](=O)C[C@@H](Br)C1CC1: 0.6
C[S@](=O)C[C@H](Br)C1CC1: 0.0

**C7H7NOS (±0.5 kcal/mol)**

C#CCOC(=S)CCC#N: 45.6
C#CCCC(=O)SCC#N: 32.1
CC#CCSC(=O)CC#N: 30.6
N#C[C@H](CO)c1cccs1: 0.6
N#C[C@H](O)Cc1cccs1: 0.0

**C8H14O2 (±0.2 kcal/mol)**

CC(C)[C@H]1COC(=O)[C@H]1C: 0.9
CC(C)[C@H]1COC(=O)[C@@H]1C: 0.0

**C10H10O4 (±0.2 kcal/mol)**

O=C[C@H](/C=C\c1ccco1)CC(=O)O: 1.4
O=C[C@H](/C=C/c1ccco1)CC(=O)O: 0.0

**C7H10O5 (±0.2 kcal/mol)**

CC(=O)O/C=C(/O)CCC(=O)O: 1.5
CC(=O)O/C=C(\O)CCC(=O)O: 0.0

**C17H26ClNO (±0.3 kcal/mol)**

Cl[C@H]1CN[C@]2(CCOC#CC3CCCC3)CCCC[C@@H]12: 3.2
Cl[C@H]1CN[C@@]2(CCOC#CC3CCCC3)CCCC[C@@H]12: 2.7
Cl[C@H]1CN[C@@]2(CCOC#CC3CCCC3)CCCC[C@H]12: 2.3
Cl[C@H]1CN[C@]2(CCOC#CC3CCCC3)CCCC[C@H]12: 0.0

**C11H24FN5O3S (±0.3 kcal/mol)**

CC(C)N(C(=O)CNN)[C@H]1CN[C@@H](N)[C@@](F)(S(C)(=O)=O)C1: 5.0
CC(C)N(C(=O)CNN)[C@H]1CN[C@H](N)[C@@](F)(S(C)(=O)=O)C1: 3.0
CC(C)N(C(=O)CNN)[C@H]1CN[C@H](N)[C@](F)(S(C)(=O)=O)C1: 1.3
CC(C)N(C(=O)CNN)[C@H]1CN[C@@H](N)[C@](F)(S(C)(=O)=O)C1: 0.0